Vibrations, calculated (isolated molecules, harmonic)

O=C(N[C@H]1CCSC[C@H]1OC(F)(F)F)c1ccc[nH]1, C11H13F3N2O2S:

Harmonic vibrations (cm^-1): 22, 29, 36, 54, 67, 86, 100, 129, 173, 182, 193, 235, 262, 282, 318, 366, 402, 426, 446, 457, 487, 528, 558, 582, 610, 627, 631, 655, 664, 689, 702, 745, 746, 772, 806, 825, 830, 868, 886, 901, 904, 956, 978, 990, 1036, 1044, 1060, 1088, 1098, 1099, 1120, 1142, 1184, 1189, 1213, 1240, 1243, 1262, 1291, 1298, 1305, 1317, 1323, 1352, 1358, 1388, 1412, 1430, 1452, 1464, 1475, 1479, 1486, 1491, 1546, 1602, 1708, 3039, 3040, 3049, 3066, 3086, 3092, 3113, 3126, 3242, 3261, 3279, 3632, 3654
Zero-point energy: 640.5 kJ/mol
Entropy at 298.15 K (vibrations below 60 cm^-1 counted as 60): 565.1 J/(mol K)
Rotational constants (GHz): 0.556, 0.218, 0.181

CN(C)[C@H]1CCC=C[C@H]1S(C)(=O)=O, C9H17NO2S:

Harmonic vibrations (cm^-1): 36, 84, 99, 119, 172, 206, 216, 232, 245, 256, 277, 312, 348, 361, 386, 398, 448, 468, 501, 509, 528, 607, 662, 737, 750, 784, 866, 890, 924, 975, 980, 986, 995, 1003, 1053, 1066, 1074, 1096, 1112, 1136, 1170, 1178, 1185, 1207, 1243, 1272, 1279, 1300, 1327, 1338, 1348, 1364, 1372, 1387, 1412, 1428, 1444, 1452, 1474, 1477, 1481, 1498, 1503, 1508, 1516, 1525, 1709, 2882, 2946, 2953, 3014, 3058, 3061, 3069, 3083, 3086, 3093, 3130, 3136, 3149, 3161, 3167, 3193, 3208
Zero-point energy: 680.0 kJ/mol
Entropy at 298.15 K (vibrations below 60 cm^-1 counted as 60): 476.3 J/(mol K)
Rotational constants (GHz): 0.855, 0.747, 0.506

O=C(NNC1CCCC1)[C@H]1CCCC[C@H]2NSC[C@@H]21, C14H25N3OS:

Harmonic vibrations (cm^-1): 14, 36, 38, 56, 63, 73, 86, 118, 133, 148, 186, 212, 224, 260, 282, 308, 330, 351, 365, 397, 402, 461, 470, 494, 533, 559, 621, 654, 678, 726, 738, 749, 768, 780, 794, 815, 825, 869, 874, 891, 903, 911, 923, 928, 950, 957, 973, 1008, 1022, 1027, 1032, 1032, 1055, 1075, 1091, 1098, 1108, 1119, 1132, 1139, 1143, 1158, 1202, 1204, 1208, 1227, 1242, 1247, 1251, 1258, 1263, 1281, 1309, 1318, 1319, 1322, 1324, 1336, 1352, 1358, 1365, 1367, 1374, 1389, 1391, 1392, 1406, 1410, 1429, 1484, 1491, 1492, 1494, 1496, 1498, 1503, 1507, 1513, 1522, 1550, 1736, 3001, 3018, 3026, 3027, 3032, 3037, 3038, 3041, 3049, 3051, 3058, 3064, 3068, 3076, 3078, 3080, 3089, 3091, 3098, 3108, 3115, 3126, 3463, 3476, 3648
Zero-point energy: 1028.5 kJ/mol
Entropy at 298.15 K (vibrations below 60 cm^-1 counted as 60): 592.5 J/(mol K)
Rotational constants (GHz): 0.676, 0.155, 0.136